Calculated positions (Å), displacements from the relaxed shape (Å), forces (eV/Å, ±0.009) and work on the way back, half of force times distance (eV), a distorted molecule. Atoms in the order of the SMILES, hydrogens last

CSC[C@@H]([SiH3])Br

15
positions, displacements, forces, work
C 0.200 2.038 -0.756 -0.075 -0.085 0.035 -0.072 1.491 0.183 0.057
S 1.713 0.897 -0.209 0.205 -0.052 -0.007 -3.984 1.168 0.232 0.440
C 0.610 0.163 1.161 0.029 0.008 0.033 0.029 -0.174 -1.972 0.033
C -0.665 -0.517 0.727 -0.046 0.106 0.112 9.899 -7.733 1.410 0.559
Si -0.098 -1.866 -0.873 0.127 0.035 -0.152 -0.280 -7.102 14.690 1.259
Br -1.451 -1.615 2.155 -0.026 -0.055 0.010 0.362 0.192 0.041 0.010
H 0.617 2.724 -1.483 -0.164 -0.058 0.010 0.520 0.224 -0.111 0.050
H -0.182 2.920 0.155 -0.073 0.204 0.119 0.787 -3.406 -2.496 0.525
H -0.581 1.503 -1.471 -0.038 -0.123 -0.163 1.152 0.699 2.404 0.261
H 0.332 0.938 1.804 0.052 0.039 -0.062 0.475 1.148 1.401 0.009
H 1.311 -0.571 1.475 0.022 -0.047 -0.127 0.172 -0.543 1.280 0.067
H -1.404 -0.147 0.373 0.000 -0.202 0.088 -8.623 5.832 -4.013 0.766
H 1.219 -2.580 -0.265 0.185 -0.005 0.087 -1.353 0.947 -1.133 0.177
H -0.113 -1.246 -1.836 -0.018 0.003 0.201 0.202 6.747 -11.323 1.130
H -1.232 -2.883 -0.700 0.098 -0.010 0.075 0.713 0.511 -0.591 -0.010

Sum of the work: 5.329 eV. Energy above the relaxed shape: 5.193 eV